Conformers, calculated (isolated molecules, atoms numbered as in the SMILES, hydrogens last, from a machine-learned potential, ±0.4 kJ/mol)

C=NOC(=O)Cc1cccs1

conformer,shape,energy above the lowest (kJ/mol)
1,C1-N2-O3-C4 176°; N2-O3-C4-O5 2°; O3-C4-C6-C7 77°; C4-C6-C7-C8 87°,0.00
2,C1-N2-O3-C4 -175°; N2-O3-C4-O5 -2°; O3-C4-C6-C7 -80°; C4-C6-C7-C8 -81°,0.13
3,C1-N2-O3-C4 180°; N2-O3-C4-O5 4°; O3-C4-C6-C7 82°; C4-C6-C7-C8 81°,0.14
4,C1-N2-O3-C4 -176°; N2-O3-C4-O5 -178°; O3-C4-C6-C7 79°; C4-C6-C7-C8 64°,0.33
5,C1-N2-O3-C4 176°; N2-O3-C4-O5 1°; O3-C4-C6-C7 75°; C4-C6-C7-C8 -113°,0.89

CC#C/C=N/OC(=O)CB(O)O

conformer,shape,energy above the lowest (kJ/mol)
1,C4-N5-O6-C7 179°; N5-O6-C7-O8 0°; O6-C7-C9-B10 -148°; C7-C9-B10-O11 162°; C9-B10-O11-H19 178°; hydrogen bond O12-H···O8 1.94 Å,0.00
2,C4-N5-O6-C7 -180°; N5-O6-C7-O8 -180°; O6-C7-C9-B10 180°; C7-C9-B10-O11 -179°; C9-B10-O11-H19 -180°; hydrogen bond O12-H···O8 1.89 Å,0.66
3,C4-N5-O6-C7 -179°; N5-O6-C7-O8 -175°; O6-C7-C9-B10 -60°; C7-C9-B10-O11 -32°; C9-B10-O11-H19 -179°,23.50
4,C4-N5-O6-C7 -178°; N5-O6-C7-O8 -175°; O6-C7-C9-B10 -60°; C7-C9-B10-O11 -32°; C9-B10-O11-H19 -179°,23.52